Bond strengths, calculated (gas phase, 298.15 K, from a machine-learned potential, ±2 kJ/mol)

**O=C(O)CC(=O)C=CCCl**

bond: radicals formed | bond dissociation enthalpy (kJ/mol)
- C-O: O=[C]CC(=O)C=CCCl + hydroxyl radical ([OH]) | 458.7
- C-C: O=[C]O + [CH2]C(=O)C=CCCl | 354.4
- C-C: [CH2]C(=O)O + O=[C]C=CCCl | 328.3
- C-C: O=[C]CC(=O)O + [CH]=CCCl | 409.4
- C-C: [CH]=CC(=O)CC(=O)O + [CH2]Cl | 416.7
- C-Cl: [CH2]C=CC(=O)CC(=O)O + chlorine atom ([Cl]) | 276.5
- O-H: [O]C(=O)CC(=O)C=CCCl + hydrogen atom ([H]) | 464.6
- C-H: O=C(O)[CH]C(=O)C=CCCl + hydrogen atom ([H]) | 379.8
- C-H: O=C(O)CC(=O)[C]=CCCl + hydrogen atom ([H]) | 465.6
- C-H: O=C(O)CC(=O)C=[C]CCl + hydrogen atom ([H]) | 461.4
- C-H: O=C(O)CC(=O)C=C[CH]Cl + hydrogen atom ([H]) | 337.4

**O=C(O)CC(=O)C=CC[N+](=O)[O-]**

- C-O: O=[C]CC(=O)C=CC[N+](=O)[O-] + hydroxyl radical ([OH]) | 456.3
- C-C: O=[C]O + [CH2]C(=O)C=CC[N+](=O)[O-] | 351.5
- C-C: [CH2]C(=O)O + O=[C]C=CC[N+](=O)[O-] | 328.5
- C-C: O=[C]CC(=O)O + [CH]=CC[N+](=O)[O-] | 404.3
- C-C: [CH]=CC(=O)CC(=O)O + [CH2][N+](=O)[O-] | 416.9
- O-H: [O]C(=O)CC(=O)C=CC[N+](=O)[O-] + hydrogen atom ([H]) | 462.9
- C-H: O=C(O)[CH]C(=O)C=CC[N+](=O)[O-] + hydrogen atom ([H]) | 383.3
- C-H: O=C(O)CC(=O)[C]=CC[N+](=O)[O-] + hydrogen atom ([H]) | 449.3
- C-H: O=C(O)CC(=O)C=[C]C[N+](=O)[O-] + hydrogen atom ([H]) | 460.8
- C-H: O=C(O)CC(=O)C=C[CH][N+](=O)[O-] + hydrogen atom ([H]) | 346.4
- C-N: [CH2]C=CC(=O)CC(=O)O + O=[N+][O-] | 172.3

**O=C(O)CC=CC(=O)CBr**

- C-O: O=[C]CC=CC(=O)CBr + hydroxyl radical ([OH]) | 458.8
- C-C: O=[C]O + [CH2]C=CC(=O)CBr | 310.1
- C-C: [CH2]C(=O)O + [CH]=CC(=O)CBr | 407.2
- C-C: [CH]=CCC(=O)O + O=[C]CBr | 401.4
- C-C: O=[C]C=CCC(=O)O + [CH2]Br | 339.7
- C-Br: [CH2]C(=O)C=CCC(=O)O + bromine atom ([Br]) | 261.2
- O-H: [O]C(=O)CC=CC(=O)CBr + hydrogen atom ([H]) | 463.8
- C-H: O=C(O)[CH]C=CC(=O)CBr + hydrogen atom ([H]) | 339.1
- C-H: O=C(O)C[C]=CC(=O)CBr + hydrogen atom ([H]) | 456.3
- C-H: O=C(O)CC=[C]C(=O)CBr + hydrogen atom ([H]) | 456.4
- C-H: O=C([CH]Br)C=CCC(=O)O + hydrogen atom ([H]) | 390.4